Geometry, computed (gas phase, Å, at the energy minimum):

**CCOC[Si](C)(C)[C@@]1(C(C)(C)C)[C@@H](N)CS[C@H]2[C@@H](OC)CCS[C@@H]21, C18H37NO2S2Si**

61
CCOC[Si](C)(C)[C@@]1(C(C)(C)C)[C@@H](N)CS[C@H]2[C@@H](OC)CCS[C@@H]21 C18H37NO2S2Si
C 1.440 0.297 3.422
H -0.219 1.442 5.163
H -0.789 -2.855 0.946
H 2.553 0.972 1.736
Si -0.677 -1.345 -1.004
H -5.162 1.451 -1.822
H -3.129 0.786 -4.014
H 1.726 -1.216 -2.824
H -5.306 1.909 -3.523
H 0.919 2.979 -0.336
C -1.925 -0.770 -2.326
C 2.377 -0.766 -2.082
C -4.600 1.696 -2.721
S 0.624 2.385 1.986
O 0.092 -0.020 3.734
H 0.382 0.852 -3.106
H 3.583 1.538 -1.531
H -1.301 0.032 5.192
C 2.894 1.207 -0.752
C -1.519 -2.245 0.409
C 0.532 0.108 -0.442
C 1.508 0.787 1.967
C 1.726 0.462 -1.426
C 1.896 -2.101 2.814
H 2.666 -1.530 -1.365
H 0.958 -3.191 -1.512
C 0.927 -0.275 1.017
H -4.281 -0.356 -3.311
H 0.248 -2.596 -3.017
S 2.032 -1.728 1.053
H -0.679 3.335 0.307
H 3.362 -0.667 3.466
H 3.445 0.535 -0.095
C -0.475 1.297 -0.316
H -0.827 1.534 -1.317
H 1.775 1.121 4.064
H 2.539 -2.964 2.985
H -0.703 -3.595 -1.926
H -1.361 -0.545 -3.245
H -1.577 1.112 1.408
H -2.513 -1.671 -2.561
H 3.282 -0.440 -2.598
H 0.941 2.327 -2.313
H 0.868 -2.386 3.039
C 0.110 2.582 0.268
H -2.492 1.214 0.026
C -3.698 0.550 -3.106
H -4.015 2.595 -2.530
N -1.644 0.849 0.432
H -2.029 -1.591 1.108
C -0.276 0.357 5.042
H -2.250 -2.930 -0.027
C 0.049 -2.801 -1.966
H 2.602 2.083 -0.180
O -2.805 0.305 -2.038
C 2.321 -0.922 3.672
H 0.360 -0.119 5.795
H 2.037 1.408 -3.332
C 1.230 1.318 -2.603
H 0.002 -0.609 1.490
H 2.247 -1.192 4.728

Rotational constants (GHz): 0.275, 0.155, 0.143

**CCOC[Si](C)(C)[C@@]1(C(C)(C)C)[C@@H](N)CS[C@H]2[C@H](OC)CCS[C@@H]21, C18H37NO2S2Si**

61
CCOC[Si](C)(C)[C@@]1(C(C)(C)C)[C@@H](N)CS[C@H]2[C@H](OC)CCS[C@@H]21 C18H37NO2S2Si
H 2.010 0.694 -3.277
N 1.624 1.370 0.440
C -1.985 -1.528 1.572
H 5.712 0.658 0.961
H -5.862 1.954 1.261
C 0.173 0.912 2.372
H 1.279 -2.557 1.126
C -2.876 2.540 0.071
C 1.200 0.878 -2.566
C 4.829 -1.169 0.262
H 1.283 2.296 0.663
H 2.608 1.290 0.652
H -0.354 -1.969 -2.997
H -0.338 0.151 2.955
H -1.652 -3.555 0.156
H -2.316 1.884 -3.279
C 5.569 -0.365 1.304
C 0.324 -2.418 1.635
C -1.111 0.707 -0.351
H 0.930 1.370 3.011
H -0.218 -3.199 -0.789
H -1.895 -0.800 2.374
Si 1.090 -0.621 -1.439
H -1.474 3.167 -1.413
C -4.817 2.227 1.367
H -2.764 3.454 0.670
C 0.695 -1.964 -2.709
C -2.790 1.700 -2.316
H -2.229 -2.487 2.032
H 0.509 -1.885 2.567
S -0.966 2.253 1.961
H 0.976 -2.972 -2.406
H -4.338 1.534 2.064
C 0.859 0.338 1.134
H 5.390 -1.201 -0.679
H 1.400 1.811 -2.051
H 4.685 -2.204 0.595
O -4.241 2.167 0.080
H 1.581 -0.399 1.479
H -1.724 -2.337 -1.111
H -0.058 -3.406 1.896
S -2.213 0.098 -1.666
H 5.008 -0.343 2.236
C -0.098 -0.380 0.120
C -2.520 2.862 -1.367
H -2.641 0.731 1.176
H 1.279 -1.718 -3.600
H -3.860 1.589 -2.468
H 2.686 -2.312 -0.608
H 3.381 -1.321 -1.872
C -1.093 -2.752 -0.328
C -0.706 -1.715 0.736
C 2.812 -1.267 -0.931
H 0.279 0.966 -3.147
C -1.976 1.433 0.690
H 6.546 -0.804 1.499
H -2.827 -1.249 0.938
O 3.571 -0.564 0.041
H -0.484 1.470 -0.814
H -3.117 3.717 -1.688
H -4.743 3.238 1.779

Rotational constants (GHz): 0.313, 0.144, 0.133